Relaxed molecules, calculated positions (Å). Atoms in the order of the SMILES, hydrogens last

{"atoms": ["C", "C", "C", "C", "C", "C", "C", "C", "C", "C", "C", "C", "H", "H", "H", "H", "H", "H", "H", "H", "H", "H", "H", "H", "H", "H", "H", "H", "H", "H", "H", "H"],
 "positions": [[-0.509, 4.672, -0.518], [-1.16, 3.459, 0.146], [-2.522, 3.835, 0.728], [-1.301, 2.336, -0.833], [-0.722, 1.131, -0.716], [-0.9, 0.071, -1.688], [-0.354, -1.162, -1.633], [0.526, -1.665, -0.595], [1.005, -2.918, -0.598], [1.903, -3.537, 0.432], [2.337, -2.572, 1.524], [1.222, -4.766, 1.04], [-0.416, 5.496, 0.19], [0.482, 4.428, -0.898], [-1.117, 5.017, -1.356], [-0.514, 3.12, 0.961], [-3.199, 4.155, -0.066], [-2.976, 2.989, 1.24], [-2.425, 4.658, 1.437], [-1.93, 2.532, -1.699], [-0.097, 0.94, 0.149], [-1.54, 0.306, -2.531], [-0.587, -1.856, -2.432], [0.803, -0.993, 0.207], [0.708, -3.574, -1.413], [2.799, -3.886, -0.091], [1.475, -2.213, 2.09], [3.006, -3.073, 2.222], [2.859, -1.708, 1.114], [1.897, -5.283, 1.721], [0.334, -4.465, 1.598], [0.912, -5.47, 0.267]]}

Bonds of each atom but hydrogen, with their lengths:
C1: C2 1.528, H13 1.090, H14 1.089, H15 1.091
C2: C1 1.528, C3 1.528, C4 1.496, H16 1.094
C3: C2 1.528, H17 1.091, H18 1.088, H19 1.091
C4: C2 1.496, C5 1.342, H20 1.088
C5: C4 1.342, C6 1.449, H21 1.084
C6: C5 1.449, C7 1.350, H22 1.084
C7: C6 1.350, C8 1.451, H23 1.084
C8: C7 1.451, C9 1.341, H24 1.082
C9: C8 1.341, C10 1.500, H25 1.088
C10: C9 1.500, C11 1.521, C12 1.531, H26 1.095
C11: C10 1.521, H27 1.092, H28 1.089, H29 1.090
C12: C10 1.531, H30 1.089, H31 1.091, H32 1.091

Double bonds: C4=C5, C6=C7, C8=C9

C4=C5 E: C2 and C6 on opposite sides
C6=C7 Z: C5 and C8 on the same side
C8=C9 E: C7 and C10 on opposite sides

SMILES: CC(C)/C=C/C=C\C=C\C(C)C


{"atoms": ["C", "C", "O", "N", "N", "C", "C", "O", "O", "H", "H", "H", "H", "H", "H", "H", "H"],
 "positions": [[0.865, 1.198, -2.287], [0.132, 0.857, -1.019], [-0.479, 1.662, -0.355], [0.172, -0.486, -0.679], [-0.22, -0.832, 0.604], [-1.651, -1.017, 0.788], [0.609, -0.374, 1.596], [1.73, 0.033, 1.418], [0.041, -0.499, 2.812], [0.24, 1.852, -2.887], [1.135, 0.317, -2.865], [1.77, 1.74, -2.017], [0.948, -1.024, -1.026], [-2.0, -1.686, 0.007], [-1.827, -1.471, 1.757], [-2.179, -0.067, 0.721], [0.716, -0.207, 3.433]]}

Bonds of each atom but hydrogen, with their lengths:
C1: C2 1.504, H10 1.086, H11 1.088, H12 1.089
C2: C1 1.504, O3 1.209, N4 1.386
O3: C2 1.209
N4: C2 1.386, N5 1.385, H13 1.006
N5: N4 1.385, C6 1.455, C7 1.372
C6: N5 1.455, H14 1.086, H15 1.084, H16 1.089
C7: N5 1.372, O8 1.206, O9 1.348
O8: C7 1.206
O9: C7 1.348, H17 0.963

Double bonds: C2=O3, C7=O8

SMILES: CC(=O)NN(C)C(=O)O


{"atoms": ["C", "S", "C", "C", "O", "C", "O", "C", "C", "O", "H", "H", "H", "H", "H", "H", "H", "H", "H", "H"],
 "positions": [[0.858, 1.545, 1.566], [0.147, -0.085, 1.87], [-1.299, -0.043, 0.777], [-2.204, 1.042, 1.297], [-2.428, 2.067, 0.699], [-0.99, 0.122, -0.699], [-0.264, -1.019, -1.159], [1.055, -0.852, -1.394], [1.687, -2.158, -1.768], [1.627, 0.204, -1.317], [1.658, 1.653, 2.296], [0.125, 2.332, 1.725], [1.275, 1.599, 0.565], [-1.777, -1.011, 0.953], [-2.615, 0.86, 2.303], [-0.43, 1.031, -0.893], [-1.918, 0.149, -1.266], [1.152, -2.601, -2.605], [1.614, -2.842, -0.925], [2.727, -1.994, -2.026]]}

Bonds of each atom but hydrogen, with their lengths:
C1: S2 1.804, H11 1.088, H12 1.087, H13 1.086
S2: C1 1.804, C3 1.813
C3: S2 1.813, C4 1.506, C6 1.517, H14 1.094
C4: C3 1.506, O5 1.208, H15 1.102
O5: C4 1.208
C6: C3 1.517, O7 1.428, H16 1.085, H17 1.088
O7: C6 1.428, C8 1.350
C8: O7 1.350, C9 1.498, O10 1.203
C9: C8 1.498, H18 1.088, H19 1.088, H20 1.084
O10: C8 1.203

Double bonds: C4=O5, C8=O10

C3 [C@@H]: H14, C4, C6 clockwise seen from S2

SMILES: CS[C@@H](C=O)COC(C)=O